Calculated geometry and vibrations (isolated molecules, Å, at the energy minimum):

FCOC(=S)COC(F)(F)F, C4H4F4O2S

Frequencies (harmonic, cm-1): 33, 52, 53, 78, 108, 196, 257, 286, 329, 442, 458, 490, 550, 615, 629, 656, 677, 725, 872, 1010, 1049, 1089, 1147, 1162, 1189, 1201, 1240, 1304, 1321, 1329, 1352, 1412, 1468, 1490, 1518, 3072, 3101, 3128, 3180
Zero-point energy: 57.6 kcal/mol
Entropy at 298.15 K (vibrations below 60 cm^-1 counted as 60): 440.5 J/(mol K)
Rotational constants (GHz): 2.334, 0.450, 0.417

15
FCOC(=S)COC(F)(F)F
C 1.741 0.898 1.863
F 2.453 1.928 1.384
O 0.429 1.039 1.620
C -0.554 -0.361 -0.119
C 0.057 0.969 0.256
H -1.143 -2.298 -1.655
S -0.823 -1.607 0.864
C -1.508 -1.352 -2.044
F 2.255 -0.203 1.309
F -2.840 -1.258 -1.779
H 0.902 1.169 -0.403
F 1.916 0.843 3.166
H -0.691 1.742 0.088
O -0.840 -0.277 -1.439
H -1.354 -1.232 -3.111

Fc1ccc(CC(=S)OCc2ccco2)cc1, C13H11FO2S

Frequencies (harmonic, cm-1): 14, 18, 38, 54, 68, 74, 147, 201, 215, 249, 344, 367, 368, 404, 421, 427, 459, 514, 578, 610, 630, 645, 650, 708, 747, 754, 765, 788, 827, 839, 850, 863, 888, 900, 916, 935, 957, 976, 988, 1011, 1035, 1036, 1106, 1111, 1136, 1177, 1186, 1214, 1236, 1245, 1257, 1265, 1299, 1308, 1317, 1325, 1349, 1407, 1431, 1450, 1481, 1482, 1542, 1550, 1644, 1644, 1657, 3067, 3099, 3146, 3163, 3186, 3194, 3215, 3216, 3262, 3273, 3292
Zero-point energy: 133.2 kcal/mol
Entropy at 298.15 K (vibrations below 60 cm^-1 counted as 60): 516.8 J/(mol K)
Rotational constants (GHz): 0.536, 0.364, 0.263

28
Fc1ccc(CC(=S)OCc2ccco2)cc1
C -1.382 -0.693 2.290
C -1.477 0.654 2.764
C 0.837 -1.437 -1.935
C -2.160 1.336 1.813
C -2.020 -0.721 1.093
H 0.146 3.053 -0.782
H 4.004 1.412 0.005
O -1.284 -1.584 -1.014
H -2.475 2.359 1.726
H -2.081 -2.759 0.506
H -0.594 0.877 -1.735
O -2.503 0.519 0.785
C -2.219 -1.772 0.074
S 0.481 -3.110 0.246
H 0.265 -1.317 -2.855
F 2.500 3.500 0.173
C 1.295 -0.092 -1.416
C 2.107 2.325 -0.348
H -3.194 -1.686 -0.395
C 0.416 0.990 -1.366
H 1.689 -2.083 -2.116
H -1.089 1.057 3.682
H 3.270 -0.775 -0.937
C 0.816 2.208 -0.829
C -0.048 -2.068 -0.891
H -0.893 -1.528 2.759
C 3.006 1.276 -0.382
C 2.586 0.062 -0.916